Computed conformers (gas phase, atoms numbered as in the SMILES, hydrogens last, ±0.004 eV)

NC(=O)/C=C/C=N\[C@H]1CO1:

conformer: shape, ΔE (eV)
1: H11-N1-C2-O3 -8°; N1-C2-C4-C5 18°; C4-C5-C6-N7 179°; C6-N7-C8-C9 -102°, 0.000
2: H11-N1-C2-O3 177°; N1-C2-C4-C5 179°; C4-C5-C6-N7 -178°; C6-N7-C8-C9 -100°, 0.014
3: H11-N1-C2-O3 1°; N1-C2-C4-C5 180°; C4-C5-C6-N7 180°; C6-N7-C8-C9 135°, 0.031
4: H11-N1-C2-O3 -1°; N1-C2-C4-C5 -179°; C4-C5-C6-N7 38°; C6-N7-C8-C9 -163°, 0.101
5: H11-N1-C2-O3 -9°; N1-C2-C4-C5 -172°; C4-C5-C6-N7 -32°; C6-N7-C8-C9 -104°, 0.159

NC(=O)/C=C\C=N/[C@H]1CO1:

1: H11-N1-C2-O3 0°; N1-C2-C4-C5 176°; C4-C5-C6-N7 178°; C6-N7-C8-C9 -101°, 0.000
2: H11-N1-C2-O3 164°; N1-C2-C4-C5 -49°; C4-C5-C6-N7 174°; C6-N7-C8-C9 -103°, 0.058
3: H11-N1-C2-O3 174°; N1-C2-C4-C5 174°; C4-C5-C6-N7 176°; C6-N7-C8-C9 124°, 0.081

NC(=O)/C=C\C=N\[C@H]1CO1:

1: H11-N1-C2-O3 -178°; N1-C2-C4-C5 -179°; C4-C5-C6-N7 -177°; C6-N7-C8-C9 -74°, 0.000
2: H11-N1-C2-O3 174°; N1-C2-C4-C5 176°; C4-C5-C6-N7 179°; C6-N7-C8-C9 148°, 0.017
3: H11-N1-C2-O3 -164°; N1-C2-C4-C5 48°; C4-C5-C6-N7 -178°; C6-N7-C8-C9 -81°, 0.068
4: H11-N1-C2-O3 5°; N1-C2-C4-C5 20°; C4-C5-C6-N7 -22°; C6-N7-C8-C9 146°; hydrogen bond N1-H···N7 1.88 Å, 0.104

C#C[C@]1(Sc2ccccc2CC)OSC[C@@H]1COCN:

1: C2-C3-S4-C5 167°; C3-S4-C5-C6 60°; C9-C10-C11-C12 97°; C15-C16-C17-O18 67°; C16-C17-O18-C19 85°, 0.000
2: C2-C3-S4-C5 -48°; C3-S4-C5-C6 92°; C9-C10-C11-C12 94°; C15-C16-C17-O18 58°; C16-C17-O18-C19 78°, 0.049
3: C2-C3-S4-C5 -82°; C3-S4-C5-C6 35°; C9-C10-C11-C12 -94°; C15-C16-C17-O18 61°; C16-C17-O18-C19 -179°, 0.060
4: C2-C3-S4-C5 85°; C3-S4-C5-C6 -59°; C9-C10-C11-C12 -97°; C15-C16-C17-O18 61°; C16-C17-O18-C19 -176°, 0.062
5: C2-C3-S4-C5 178°; C3-S4-C5-C6 -92°; C9-C10-C11-C12 -93°; C15-C16-C17-O18 69°; C16-C17-O18-C19 -107°, 0.086

C/N=C(/CC#N)CC1CCC1:

1: N2-C3-C4-C5 135°; N2-C3-C7-C8 123°; C3-C7-C8-C9 -65°, 0.000
2: N2-C3-C4-C5 -135°; N2-C3-C7-C8 -122°; C3-C7-C8-C9 167°, 0.000
3: N2-C3-C4-C5 -129°; N2-C3-C7-C8 -88°; C3-C7-C8-C9 -70°, 0.004
4: N2-C3-C4-C5 -128°; N2-C3-C7-C8 71°; C3-C7-C8-C9 -175°, 0.020
5: N2-C3-C4-C5 -99°; N2-C3-C7-C8 117°; C3-C7-C8-C9 -170°, 0.034

CCc1coc(N(C)C)n1:

1: C1-C2-C3-C4 118°; O5-C6-N7-C8 26°, 0.000
2: C1-C2-C3-C4 -117°; O5-C6-N7-C8 28°, 0.000
3: C1-C2-C3-C4 0°; O5-C6-N7-C8 28°, 0.005